Reaction enthalpies from bond strengths (calculated, isolated molecules, 298.15 K, bond dissociation enthalpies in kJ/mol, ±2 kJ/mol):

CC(C)(C)CNC(=O)OCBr + Br → BrBr + COC(=O)NCC(C)(C)C: ΔH 45.5 kJ/mol
  broken: Br-C in CC(C)(C)CNC(=O)OCBr 287.3, Br-H in Br 364.7
  formed: Br-Br in BrBr 192.5, C-H in COC(=O)NCC(C)(C)C 414.0

CC(C)(C)CNC(=O)OCC(=O)O + Br → O=C(O)COC(=O)NCBr + CC(C)C: ΔH 34.2 kJ/mol
  broken: C-C in CC(C)(C)CNC(=O)OCC(=O)O 347.4, Br-H in Br 364.7
  formed: C-Br in O=C(O)COC(=O)NCBr 273.0, C-H in CC(C)C 404.9

CC(C)(C)CNC(=O)OCC(C)(C)C + Cl → CC(C)(C)COC(=O)NC(Cl)C(C)(C)C + [H][H]: ΔH 52.9 kJ/mol
  broken: C-H in CC(C)(C)CNC(=O)OCC(C)(C)C 397.8, Cl-H in Cl 431.1
  formed: C-Cl in CC(C)(C)COC(=O)NC(Cl)C(C)(C)C 340.6, H-H in [H][H] 435.4